# Calculated acidities (gas phase, 298.15 K, ±0.5 kcal/mol)

## CN=C(C=O)CS(C)=O

ion formed: atom; deprotonation enthalpy (kcal/mol)
- CN=C(C=O)[CH-]S(C)=O: C; 347.6
- [CH2-]S(=O)CC(C=O)=NC: C; 366.5

## CN=C(CB(O)O)C(C)C

- CN=C(CB([O-])O)C(C)C: O; 354.0

## CN=C(CB(O)O)OC

- CN=C(CB([O-])O)OC: O; 353.4

## CN=C(CB(O)O)c1ccc([N+](=O)[O-])cc1

- CN=C(CB([O-])O)c1ccc([N+](=O)[O-])cc1: O; 340.8

## CN=C(CC#N)Cc1cccs1

- CN=C([CH-]C#N)Cc1cccs1: C; 339.5

## CN=C(CC(=O)O)Cc1ccc(OC)cc1

- CN=C(CC(=O)[O-])Cc1ccc(OC)cc1: O; 336.6
- CN=C([CH-]C(=O)O)Cc1ccc(OC)cc1: C; 342.0

## CN=C(CC(=O)O)S(C)=O

- CN=C(CC(=O)[O-])S(C)=O: O; 332.8
- CN=C([CH-]C(=O)O)S(C)=O: C; 339.0
- [CH2-]S(=O)C(CC(=O)O)=NC: C; 351.8